Relaxed molecules: calculated positions (Å); atoms in no particular order

27
C12H13FO
H -1.647 0.340 0.063
C 0.074 1.119 -2.854
C 0.932 -0.950 -1.205
C -0.877 -0.611 1.827
H -0.268 1.905 -3.511
H 0.292 -2.092 2.772
C -2.002 -0.268 0.897
C -0.516 -1.868 2.088
H 1.957 -0.241 1.070
C 1.631 0.682 0.591
H 0.551 0.192 3.199
O 0.393 2.580 1.317
H -2.466 -1.166 0.493
H 0.280 -2.265 -2.795
C 0.599 1.394 1.451
H -0.874 1.222 2.957
C 1.058 0.367 -0.772
F -0.570 -0.478 -4.450
H 1.250 -1.757 -0.558
C 0.625 1.397 -1.609
H 0.708 2.422 -1.275
H -2.762 0.316 1.418
H 2.483 1.354 0.494
C -0.036 -0.202 -3.248
H -1.029 -2.703 1.629
C 0.385 -1.248 -2.449
C -0.166 0.557 2.461

Bonds of each atom but hydrogen, with their lengths:
C2: H5 1.080, C20 1.390, C24 1.383
C3: C17 1.392, H19 1.082, C26 1.391
C4: C7 1.499, C8 1.334, C27 1.507
C7: H1 1.091, C4 1.499, H13 1.089, H22 1.091
C8: C4 1.334, H6 1.082, H25 1.082
C10: H9 1.090, C15 1.520, C17 1.512, H23 1.089
O12: C15 1.211
C15: C10 1.520, O12 1.211, C27 1.519
C17: C3 1.392, C10 1.512, C20 1.396
F18: C24 1.344
C20: C2 1.390, C17 1.396, H21 1.081
C24: C2 1.383, F18 1.344, C26 1.382
C26: C3 1.391, H14 1.079, C24 1.382
C27: C4 1.507, H11 1.092, C15 1.519, H16 1.091

Double bonds: C4=C8, O12=C15
Aromatic bonds: C2:C20, C2:C24, C3:C17, C3:C26, C17:C20, C24:C26

SMILES: C=C(C)CC(=O)Cc1ccc(F)cc1

Atoms in the order of the SMILES: C8, C4, C7, C27, C15, O12, C10, C17, C20, C2, C24, F18, C26, C3

21
C8H11FO
H 1.508 2.277 1.801
H 3.358 1.492 -0.540
C 1.008 0.817 0.370
C -1.773 -2.228 -1.157
C -3.055 -2.651 -0.531
H 2.468 3.691 -0.583
H -2.063 -0.591 1.026
C -0.280 0.472 0.940
C -1.144 -0.454 0.473
H -1.507 -2.772 -2.055
H 3.936 1.963 1.060
C 3.141 2.116 0.331
H -2.980 -3.659 -0.121
H -0.036 -1.107 -1.273
O 3.204 3.499 0.001
C 1.817 1.741 0.909
C -0.942 -1.274 -0.705
H -0.558 1.021 1.832
F -4.050 -2.685 -1.504
H -3.388 -1.975 0.252
H 1.336 0.304 -0.526

Bonds of each atom but hydrogen, with their lengths:
C3: C8 1.450, C16 1.341, H21 1.083
C4: C5 1.488, H10 1.083, C17 1.343
C5: C4 1.488, H13 1.091, F19 1.392, H20 1.087
C8: C3 1.450, C9 1.350, H18 1.084
C9: H7 1.081, C8 1.350, C17 1.449
C12: H2 1.093, H11 1.089, O15 1.423, C16 1.493
O15: H6 0.959, C12 1.423
C16: H1 1.086, C3 1.341, C12 1.493
C17: C4 1.343, C9 1.449, H14 1.082
F19: C5 1.392

Double bonds: C3=C16, C4=C17, C8=C9

SMILES: OC/C=C/C=C\C=C/CF

Atoms in the order of the SMILES: O15, C12, C16, C3, C8, C9, C17, C4, C5, F19

22
C7H13ClO
O -1.984 -0.271 0.778
C 3.127 -0.352 0.189
C 2.545 0.916 0.748
H -3.277 -1.167 2.045
H -0.356 1.141 -1.740
C -3.249 -0.845 1.009
H 0.473 -0.766 0.483
H 2.238 0.842 -1.447
H 1.929 0.840 1.632
H -0.313 1.557 -0.025
H 4.108 -0.309 -0.257
H 2.896 -1.277 0.697
H -3.413 -1.708 0.358
C -0.464 0.737 -0.732
H -2.599 0.971 -0.749
C 0.635 -0.279 -0.476
H 3.127 1.822 0.676
Cl 0.527 -1.611 -1.696
C 2.000 0.327 -0.525
H -4.049 -0.118 0.835
C -1.858 0.187 -0.553
H -2.042 -0.637 -1.251

Bonds of each atom but hydrogen, with their lengths:
O1: C6 1.408, C21 1.413
C2: C3 1.503, H11 1.078, H12 1.080, C19 1.497
C3: C2 1.503, H9 1.080, H17 1.079, C19 1.505
C6: O1 1.408, H4 1.085, H13 1.093, H20 1.095
C14: H5 1.091, H10 1.093, C16 1.518, C21 1.509
C16: H7 1.088, C14 1.518, Cl18 1.809, C19 1.494
Cl18: C16 1.809
C19: C2 1.497, C3 1.505, H8 1.083, C16 1.494
C21: O1 1.413, C14 1.509, H15 1.096, H22 1.095

SMILES: COCC[C@@H](Cl)C1CC1

Atoms in the order of the SMILES: C6, O1, C21, C14, C16, Cl18, C19, C3, C2

23
C9H10N2O2
H -3.072 -1.328 0.426
O -0.947 2.970 -0.170
N -1.925 -3.500 -0.582
H 3.679 2.702 -1.439
C -1.993 -1.268 0.368
C 0.765 -1.102 0.228
C 0.119 -2.238 -0.236
C 0.176 2.867 -0.610
O 2.736 2.838 -1.332
C 1.209 2.058 0.100
H 0.693 -3.059 -0.644
H 1.666 0.922 1.815
H -1.912 0.690 1.229
C 0.777 1.200 1.252
N 2.450 2.031 -0.226
H -1.423 -4.028 -1.277
C 0.051 -0.035 0.772
H 0.480 3.363 -1.537
C -1.337 -0.134 0.830
H -2.884 -3.360 -0.855
H 0.123 1.784 1.898
C -1.273 -2.334 -0.173
H 1.845 -1.041 0.166

Bonds of each atom but hydrogen, with their lengths:
O2: C8 1.211
N3: H16 1.007, H20 1.007, C22 1.397
C5: H1 1.082, C19 1.389, C22 1.396
C6: C7 1.387, C17 1.394, H23 1.083
C7: C6 1.387, H11 1.082, C22 1.397
C8: O2 1.211, C10 1.492, H18 1.094
O9: H4 0.959, N15 1.399
C10: C8 1.492, C14 1.500, N15 1.283
C14: C10 1.500, H12 1.088, C17 1.511, H21 1.089
N15: O9 1.399, C10 1.283
C17: C6 1.394, C14 1.511, C19 1.393
C19: C5 1.389, H13 1.081, C17 1.393
C22: N3 1.397, C5 1.396, C7 1.397

Double bonds: O2=C8, C10=N15
Aromatic bonds: C5:C19, C5:C22, C6:C7, C6:C17, C7:C22, C17:C19

SMILES: Nc1ccc(C/C(C=O)=N/O)cc1

Atoms in the order of the SMILES: N3, C22, C7, C6, C17, C14, C10, C8, O2, N15, O9, C19, C5

23
C9H10ClNO2
C -0.856 -1.829 -0.011
H -3.628 -0.251 -2.334
C 1.187 0.848 1.769
H -0.451 -2.754 -0.414
O -2.700 -0.441 -0.506
C -1.731 -1.220 -1.071
H 1.425 -1.331 -1.399
Cl -2.694 1.834 -1.825
C 2.292 0.982 0.927
C 2.365 0.181 -0.215
H 3.066 2.620 1.839
C -3.481 0.294 -1.408
H -4.408 0.529 -0.904
C 1.356 -0.726 -0.504
H 3.218 0.269 -0.875
H -0.672 -0.145 2.131
H -1.455 -2.047 0.871
C 0.253 -0.864 0.335
O -1.602 -1.352 -2.255
H 3.876 2.161 0.463
N 3.337 1.848 1.253
H 1.119 1.455 2.662
C 0.181 -0.061 1.471

Bonds of each atom but hydrogen, with their lengths:
C1: H4 1.087, C6 1.503, H17 1.088, C18 1.510
C3: C9 1.396, H22 1.082, C23 1.388
O5: C6 1.366, C12 1.401
C6: C1 1.503, O5 1.366, O19 1.198
Cl8: C12 1.779
C9: C3 1.396, C10 1.397, N21 1.396
C10: C9 1.397, C14 1.387, H15 1.082
C12: H2 1.084, O5 1.401, Cl8 1.779, H13 1.081
C14: H7 1.083, C10 1.387, C18 1.393
C18: C1 1.510, C14 1.393, C23 1.393
O19: C6 1.198
N21: C9 1.396, H11 1.006, H20 1.006
C23: C3 1.388, H16 1.082, C18 1.393

Double bond: C6=O19
Aromatic bonds: C3:C9, C3:C23, C9:C10, C10:C14, C14:C18, C18:C23

SMILES: Nc1ccc(CC(=O)OCCl)cc1

Atoms in the order of the SMILES: N21, C9, C3, C23, C18, C1, C6, O19, O5, C12, Cl8, C14, C10

19
C5H7F3N2OS
C -0.844 -0.625 0.580
C 0.613 1.269 0.985
N 1.701 2.009 0.534
C -2.120 -2.667 -0.279
H -2.109 -3.414 -1.065
C 2.082 2.124 -0.810
H -0.690 -1.083 1.560
H 1.863 2.836 1.086
S -0.127 1.690 2.405
F 1.094 2.523 -1.621
N 0.256 0.229 0.230
F 2.517 0.960 -1.304
O -0.206 -1.776 -1.397
C -0.983 -1.707 -0.469
F 3.062 3.013 -0.898
H -3.066 -2.125 -0.296
H -2.042 -3.148 0.695
H 0.775 -0.053 -0.591
H -1.774 -0.055 0.654

Bonds of each atom but hydrogen, with their lengths:
C1: H7 1.093, N11 1.436, C14 1.513, H19 1.093
C2: N3 1.391, S9 1.656, N11 1.334
N3: C2 1.391, C6 1.402, H8 1.007
C4: H5 1.084, C14 1.500, H16 1.090, H17 1.089
C6: N3 1.402, F10 1.339, F12 1.337, F15 1.326
S9: C2 1.656
F10: C6 1.339
N11: C1 1.436, C2 1.334, H18 1.011
F12: C6 1.337
O13: C14 1.212
C14: C1 1.513, C4 1.500, O13 1.212
F15: C6 1.326

Double bonds: C2=S9, O13=C14

SMILES: CC(=O)CNC(=S)NC(F)(F)F

Atoms in the order of the SMILES: C4, C14, O13, C1, N11, C2, S9, N3, C6, F12, F15, F10